## Heats of reaction (calculated, gas phase, 298.15 K, ±0.6 kcal/mol)

reaction: type, ΔH (kcal/mol)
CS(=O)(=O)CCCCS + chlorine (ClCl) = O=S(=O)(CCl)CCCCS + hydrogen chloride (Cl): chlorination of a saturated carbon, -23.2